**Enthalpies of isomers of C4H8NOPS, computed (isolated molecules, 298.15 K, ±0.18 kcal/mol)**

isomer,relative enthalpy (kcal/mol)
C[S@@](=O)[P@@H]CCC#N,0.0
C[S@@](=O)[P@H]CCC#N,0.3